Computed acidities (gas phase, 298.15 K, from a machine-learned potential, ±2 kJ/mol)

CS(=O)(=O)CSSCc1ccc([N+](=O)[O-])cc1

| ion formed | atom | deprotonation enthalpy (kJ/mol) |
| --- | --- | --- |
| CS(=O)(=O)[CH-]SSCc1ccc([N+](=O)[O-])cc1 | C | 1405.7 |
| [CH2-]S(=O)(=O)CSSCc1ccc([N+](=O)[O-])cc1 | C | 1465.3 |

CS(=O)CSSCC(=O)O

| ion formed | atom | deprotonation enthalpy (kJ/mol) |
| --- | --- | --- |
| CS(=O)CSSCC(=O)[O-] | O | 1369.3 |
| CS(=O)CSS[CH-]C(=O)O | C | 1414.1 |
| CS(=O)[CH-]SSCC(=O)O | C | 1449.9 |
| [CH2-]S(=O)CSSCC(=O)O | C | 1524.3 |

CS(=O)CSSCc1ccco1

| ion formed | atom | deprotonation enthalpy (kJ/mol) |
| --- | --- | --- |
| CS(=O)[CH-]SSCc1ccco1 | C | 1461.6 |
| [CH2-]S(=O)CSSCc1ccco1 | C | 1518.4 |

CSSCB(O)O

| ion formed | atom | deprotonation enthalpy (kJ/mol) |
| --- | --- | --- |
| CSSCB([O-])O | O | 1482.1 |